Bonds broken and formed (computed, gas phase, 298.15 K, bond dissociation enthalpies in kcal/mol, from a machine-learned potential, ±0.5 kcal/mol)

CSCC(C(C)=O)C(=O)O + Cl (hydrogen chloride) -> CSCC(Cl)C(C)=O + O=CO (formic acid)
Broken: C-C in CSCC(C(C)=O)C(=O)O 80.6, Cl-H in Cl (hydrogen chloride) 103.0
Formed: C-Cl in CSCC(Cl)C(C)=O 73.3, C-H in O=CO (formic acid) 98.4
ΔH = 183.6 - 171.7 = 11.9 kcal/mol